## Calculated reaction energies (gas phase, 298.15 K, machine-learned potential, ±3 kJ/mol)

reaction: reaction enthalpy (kJ/mol)
- CSc1cccc(CCCl)c1 + ClCl ⇌ CSc1ccc(Cl)c(CCCl)c1 + Cl: -121
- C#CCN(C)C(=O)CC(N)=O + ClCl ⇌ C#CC(Cl)N(C)C(=O)CC(N)=O + Cl: -116
- OC1CC=CCC1 ⇌ C1=CCCC=C1 + O: 37
- CC(=O)OC=CC(C=O)[N+](=O)[O-] + O ⇌ CC(=O)OC=CC(C(O)O)[N+](=O)[O-]: -50
- COC(=O)CN(C)N=O + O ⇌ CN(CC(=O)O)N=O + CO: 22
- O=CCC(=O)OC(F)(F)F + ClCl ⇌ O=CC(Cl)C(=O)OC(F)(F)F + Cl: -92